Effects of one substituent, calculated (gas phase, 298.15 K, machine-learned potential, ±2 kJ/mol):

**Bond dissociation enthalpy**

substituent    molecule                    product                             bond dissociation enthalpy (kJ/mol)
phenyl         NCc1cccnc1-c1ccccc1         NCc1[c]ccnc1-c1ccccc1 + [H]         467
ethyl          CCc1ncccc1CN                CCc1ncc[c]c1CN + [H]                467
chloro         NCc1cccnc1Cl                NCc1[c]ccnc1Cl + [H]                470
methoxy        COc1ncccc1CN                COc1ncc[c]c1CN + [H]                470
formyl         NCc1cccnc1C=O               NCc1[c]ccnc1C=O + [H]               470
azidocarbonyl  [N-]=[N+]=NC(=O)c1ncccc1CN  [N-]=[N+]=NC(=O)c1ncc[c]c1CN + [H]  470
nitrooxy       NCc1cccnc1O[N+](=O)[O-]     NCc1[c]ccnc1O[N+](=O)[O-] + [H]     472
cyano          N#Cc1ncccc1CN               N#Cc1ncc[c]c1CN + [H]               472

**Deprotonation enthalpy**

substituent     molecule                          product                               deprotonation enthalpy (kJ/mol)
nitro           O=C(CO[N+](=O)[O-])C[N+](=O)[O-]  O=C([CH-][N+](=O)[O-])CO[N+](=O)[O-]  1328
cyano           N#CCC(=O)CO[N+](=O)[O-]           N#C[CH-]C(=O)CO[N+](=O)[O-]           1358
methylsulfonyl  CS(=O)(=O)CC(=O)CO[N+](=O)[O-]    CS(=O)(=O)[CH-]C(=O)CO[N+](=O)[O-]    1371
ethynyl         C#CCC(=O)CO[N+](=O)[O-]           C#C[CH-]C(=O)CO[N+](=O)[O-]           1408
hydroxy         O=C(CO)CO[N+](=O)[O-]             O=C([CH-]O)CO[N+](=O)[O-]             1452
benzyl          O=C(CCc1ccccc1)CO[N+](=O)[O-]     O=C([CH-]Cc1ccccc1)CO[N+](=O)[O-]     1455
methoxy         COCC(=O)CO[N+](=O)[O-]            CO[CH-]C(=O)CO[N+](=O)[O-]            1468
H               CC(=O)CO[N+](=O)[O-]              [CH2-]C(=O)CO[N+](=O)[O-]             1481